A distorted molecule, calculated positions (Å) and forces (eV/Å, ±0.009). Atoms in the order of the SMILES, hydrogens last

**C=C[C@H](CCl)N/C=C\N**

Energy above the relaxed shape: 4.00 eV

20
positions, forces
C -1.42 -1.98 1.45 -0.51 -10.81 5.17
C -1.20 -0.83 1.16 0.26 12.34 -4.26
C 0.11 0.03 0.91 0.67 -8.35 5.80
C 0.29 0.94 2.01 -3.57 2.78 2.66
Cl 1.82 1.82 2.03 0.21 -0.13 0.00
N 0.27 0.49 -0.29 -1.90 0.59 -4.46
C 0.40 -0.43 -1.30 -0.17 2.58 -4.05
C 0.52 -0.07 -2.61 1.75 1.42 -1.54
N 1.11 1.18 -3.05 -3.19 5.00 3.22
H -2.39 -2.36 1.76 -0.01 0.33 -0.86
H -0.65 -2.70 1.90 -0.39 0.95 -1.21
H -2.11 -0.19 0.88 1.20 -0.74 0.43
H 0.91 -0.85 1.14 -0.92 1.38 -0.33
H -0.56 1.75 1.88 1.68 -1.07 0.33
H 0.03 0.48 3.04 0.98 0.53 -1.74
H 1.01 1.07 -0.34 3.02 3.01 -0.11
H 0.07 -1.36 -1.24 -1.26 -3.73 1.26
H 0.58 -0.63 -3.55 -0.50 -1.27 1.12
H 0.77 1.66 -3.92 0.22 -1.78 0.41
H 0.53 2.06 -2.36 2.41 -3.03 -1.84